**Isomers, computed (isolated molecules, 298.15 K)**

C13H23NO4 (±1.2 kJ/mol):

isomer                                          ΔH relative to the lowest isomer listed (kJ/mol)
CCO[C@@H]1CC[C@H](C(C)=O)[C@](OCC)(C(N)=O)C1    0
CCO[C@@H]1CC[C@@H](C(C)=O)[C@](OCC)(C(N)=O)C1   2
CCO[C@@H]1CC[C@H](C(C)=O)[C@@](OCC)(C(N)=O)C1   6
CCO[C@@H]1CC[C@@H](C(C)=O)[C@@](OCC)(C(N)=O)C1  7

C6H7NO4 (±2 kJ/mol):

isomer                ΔH relative to the lowest isomer listed (kJ/mol)
Nc1oc(C(=O)O)cc1CO    0
CC(=O)Oc1cc(N)c(O)o1  67
O=C(O)Cc1cc(CO)no1    94
COC(=O)c1nc(OC)co1    94
O=C(O)c1cc(CCO)on1    99
COC(=O)c1cc(CO)no1    152
COCc1cc(C(=O)O)on1    152
COc1cc(OC(C)=O)no1    168

C11H23N3 (±1 kJ/mol):

isomer                                ΔH relative to the lowest isomer listed (kJ/mol)
C=C[C@@H](C)[C@@H](N)[C@@H]1CCCNCN1C  0
C=C[C@@H](C)[C@@H](N)[C@H]1CCCNCN1C   2
C=C[C@@H](C)[C@H](N)[C@@H]1CCCNCN1C   2
C=C[C@@H](C)[C@H](N)[C@H]1CCCNCN1C    8